## Calculated reaction enthalpies from bond strengths (isolated molecules, 298.15 K, bond dissociation enthalpies in kJ/mol, ±2 kJ/mol)

2-cyanothiophene, N#Cc1cccs1 + bromine, BrBr -> hydrogen bromide, Br + N#Cc1ccc(Br)s1; broken H-C in 2-cyanothiophene, N#Cc1cccs1 494.1, Br-Br in bromine, BrBr 192.5; formed H-Br in hydrogen bromide, Br 364.7, C-Br in N#Cc1ccc(Br)s1 347.9; ΔH 686.6 - 712.6 = -26.0 kJ/mol